## Computed conformers (gas phase, atoms numbered as in the SMILES, hydrogens last, from a machine-learned potential, ±0.4 kJ/mol)

### CC(=O)Oc1cnccc1C1CC1

conformer: shape | relative energy (kJ/mol)
1: C1-C2-O4-C5 176°; C2-O4-C5-C6 117°; C9-C10-C11-C12 46° | 0.0
2: C1-C2-O4-C5 -180°; C2-O4-C5-C6 74°; C9-C10-C11-C12 148° | 5.0
3: C1-C2-O4-C5 -5°; C2-O4-C5-C6 100°; C9-C10-C11-C12 -46° | 13.8
4: C1-C2-O4-C5 3°; C2-O4-C5-C6 78°; C9-C10-C11-C12 -145° | 19.9

### CC(=O)Oc1cnccc1Cc1ccccc1

1: C1-C2-O4-C5 -169°; C2-O4-C5-C6 -68°; C9-C10-C11-C12 121°; C10-C11-C12-C13 -31° | 0.0
2: C1-C2-O4-C5 177°; C2-O4-C5-C6 120°; C9-C10-C11-C12 133°; C10-C11-C12-C13 138° | 0.3
3: C1-C2-O4-C5 -179°; C2-O4-C5-C6 109°; C9-C10-C11-C12 18°; C10-C11-C12-C13 78° | 3.8
4: C1-C2-O4-C5 -180°; C2-O4-C5-C6 -102°; C9-C10-C11-C12 46°; C10-C11-C12-C13 60° | 4.1

### CC(=O)Oc1cnccc1F

1: C1-C2-O4-C5 177°; C2-O4-C5-C6 115° | 0.0
2: C1-C2-O4-C5 -5°; C2-O4-C5-C6 109° | 20.1

### CC(=O)c1ccncc1C(C)C

1: C1-C2-C4-C5 32°; C8-C9-C10-C11 83° | 0.0
2: C1-C2-C4-C5 -34°; C8-C9-C10-C11 -80° | 0.2
3: C1-C2-C4-C5 62°; C8-C9-C10-C11 100° | 5.9

### CC(=O)c1ccncc1C(F)(F)F

1: C1-C2-C4-C5 -130°; C8-C9-C10-F11 103° | 0.0
2: C1-C2-C4-C5 66°; C8-C9-C10-F11 -20° | 1.2

### CC(=O)c1ccncc1C(N)=O

1: C1-C2-C4-C5 58°; C8-C9-C10-N11 143°; C9-C10-N11-H19 179°; hydrogen bond N11-H···O3 1.95 Å | 0.0
2: C1-C2-C4-C5 -45°; C8-C9-C10-N11 -142°; C9-C10-N11-H19 -177°; hydrogen bond N11-H···O3 1.89 Å | 0.5
3: C1-C2-C4-C5 -135°; C8-C9-C10-N11 39°; C9-C10-N11-H19 178° | 0.8